# Electron affinities of radicals (computed, isolated molecules, 298.15 K, from a machine-learned potential, ±0.5 kcal/mol)

radical	anion	electron affinity (kcal/mol)
O=C1OC([S])CC1C1CC1	O=C1OC([S-])CC1C1CC1	65.0
O=C1OC(S)C[C]1C1CC1	O=C1OC(S)C[C-]1C1CC1	42.9
O=C1OC([S])CC1Cl	O=C1OC([S-])CC1Cl	70.9
O=C1OC(S)C[C]1Cl	O=C1OC(S)C[C-]1Cl	51.0
O=C1OC([S])CC1O	O=C1OC([S-])CC1O	68.7
O=C1OC(S)C[C]1O	O=C1OC(S)C[C-]1O	36.3
[O]C1CC(S)OC1=O	O=C1OC(S)CC1[O-]	66.2